Computed conformers (isolated molecules, atoms numbered as in the SMILES, hydrogens last, ±0.1 kcal/mol):

**CN(CCO)[C@@H]1COC[C@@H]2COCC[C@H]21**

conformer,shape,relative energy (kcal/mol)
1,C1-N2-C3-C4 78°; N2-C3-C4-O5 52°; C3-C4-O5-H23 -36°; C1-N2-C6-C7 59°; N2 on C6 equatorial; C11 on C10 equatorial; C14 on C15 equatorial; C9 on C10 equatorial; C6 on C15 equatorial; hydrogen bond O5-H···N2 2.17 Å,0.00
2,C1-N2-C3-C4 77°; N2-C3-C4-O5 53°; C3-C4-O5-H23 -40°; C1-N2-C6-C7 -145°; N2 on C6 equatorial; C11 on C10 equatorial; C14 on C15 equatorial; C9 on C10 equatorial; C6 on C15 equatorial; hydrogen bond O5-H···N2 2.22 Å,1.05
3,C1-N2-C3-C4 73°; N2-C3-C4-O5 51°; C3-C4-O5-H23 -33°; C1-N2-C6-C7 50°; hydrogen bond O5-H···N2 2.16 Å,3.45
4,C1-N2-C3-C4 111°; N2-C3-C4-O5 -51°; C3-C4-O5-H23 54°; C1-N2-C6-C7 -148°; N2 on C6 equatorial; C11 on C10 equatorial; C14 on C15 equatorial; C9 on C10 equatorial; C6 on C15 equatorial,3.48
5,C1-N2-C3-C4 146°; N2-C3-C4-O5 179°; C3-C4-O5-H23 -68°; C1-N2-C6-C7 50°; N2 on C6 equatorial; C11 on C10 equatorial; C14 on C15 equatorial; C9 on C10 equatorial; C6 on C15 equatorial,3.97

**CN(CCO)[C@@H]1COC[C@H]2COCC[C@@H]21**

conformer,shape,relative energy (kcal/mol)
1,C1-N2-C3-C4 105°; N2-C3-C4-O5 -44°; C3-C4-O5-H23 50°; C1-N2-C6-C7 -1°; N2 on C6 axial; C11 on C10 equatorial; C14 on C15 equatorial; C9 on C10 equatorial; C6 on C15 equatorial; hydrogen bond O5-H···N2 2.28 Å,0.00
2,C1-N2-C3-C4 149°; N2-C3-C4-O5 176°; C3-C4-O5-H23 176°; C1-N2-C6-C7 35°; N2 on C6 axial; C11 on C10 equatorial; C14 on C15 equatorial; C9 on C10 equatorial; C6 on C15 equatorial,0.06
3,C1-N2-C3-C4 120°; N2-C3-C4-O5 -49°; C3-C4-O5-H23 46°; C1-N2-C6-C7 -157°; N2 on C6 axial; C11 on C10 equatorial; C14 on C15 equatorial; C9 on C10 equatorial; C6 on C15 equatorial; hydrogen bond O5-H···N2 2.22 Å,0.08
4,C1-N2-C3-C4 74°; N2-C3-C4-O5 -180°; C3-C4-O5-H23 -64°; C1-N2-C6-C7 -154°; N2 on C6 axial; C11 on C10 equatorial; C14 on C15 equatorial; C9 on C10 equatorial; C6 on C15 equatorial,0.52
5,C1-N2-C3-C4 -68°; N2-C3-C4-O5 -178°; C3-C4-O5-H23 -63°; C1-N2-C6-C7 27°; N2 on C6 axial; C11 on C10 equatorial; C14 on C15 equatorial; C9 on C10 equatorial; C6 on C15 equatorial,0.84

**CN(CCO)[C@@H]1COC[C@H]2COCC[C@H]21**

conformer,shape,relative energy (kcal/mol)
1,C1-N2-C3-C4 150°; N2-C3-C4-O5 -51°; C3-C4-O5-H23 34°; C1-N2-C6-C7 -130°; N2 on C6 equatorial; C11 on C10 axial; C14 on C15 equatorial; C9 on C10 equatorial; C6 on C15 axial; hydrogen bond O5-H···N2 2.21 Å,0.00
2,C1-N2-C3-C4 160°; N2-C3-C4-O5 80°; C3-C4-O5-H23 68°; C1-N2-C6-C7 48°; N2 on C6 equatorial; C11 on C10 axial; C14 on C15 equatorial; C9 on C10 equatorial; C6 on C15 axial,0.76
3,C1-N2-C3-C4 68°; N2-C3-C4-O5 177°; C3-C4-O5-H23 -67°; C1-N2-C6-C7 -142°; N2 on C6 equatorial; C11 on C10 axial; C14 on C15 equatorial; C9 on C10 equatorial; C6 on C15 axial,2.10
4,C1-N2-C3-C4 82°; N2-C3-C4-O5 54°; C3-C4-O5-H23 -41°; C1-N2-C6-C7 -33°; hydrogen bond O5-H···N2 2.21 Å,3.33
5,C1-N2-C3-C4 80°; N2-C3-C4-O5 52°; C3-C4-O5-H23 -39°; C1-N2-C6-C7 64°; hydrogen bond O5-H···N2 2.18 Å,4.28

**CN(CCO)c1c(S)ccc2ccccc12**

conformer,shape,relative energy (kcal/mol)
1,C1-N2-C3-C4 170°; N2-C3-C4-O5 -65°; C3-C4-O5-H24 73°; C1-N2-C6-C7 -104°; C6-C7-S8-H25 3°,0.00
2,C1-N2-C3-C4 -95°; N2-C3-C4-O5 -67°; C3-C4-O5-H24 51°; C1-N2-C6-C7 98°; C6-C7-S8-H25 -6°,0.71
3,C1-N2-C3-C4 -93°; N2-C3-C4-O5 174°; C3-C4-O5-H24 176°; C1-N2-C6-C7 99°; C6-C7-S8-H25 4°,2.61